Interaction energies (computed, isolated molecules, molecules kept rigid in the shapes that they have in contact, zero with the same shapes far apart, ±0.004 eV)

O=COCC[SiH3] and COC=O (methyl formate), Si···O:

distance (Å)  energy (eV)
3.00          -0.159
3.20          -0.210
3.40          -0.223
3.60          -0.216
3.80          -0.199
4.10          -0.169
4.40          -0.140
4.90          -0.098
5.40          -0.067
6.40          -0.029
7.40          -0.012
9.40          -0.002

C=CCCP and c1ccccc1 (benzene), P···C:

distance (Å)  energy (eV)
3.25          -0.086
3.45          -0.160
3.65          -0.177
3.85          -0.167
4.05          -0.147
4.35          -0.114
4.65          -0.085
5.15          -0.051
5.65          -0.031
6.65          -0.013
7.65          -0.006
9.65          -0.002

CS/C=C/O and CS (methanethiol), H···S:

distance (Å)  energy (eV)
1.97          -0.115
2.17          -0.231
2.37          -0.256
2.57          -0.241
2.77          -0.211
3.07          -0.161
3.37          -0.120
3.87          -0.073
4.37          -0.046
5.37          -0.020
6.37          -0.009
8.37          -0.003